Conformers (calculated, gas phase, atoms numbered as in the SMILES, hydrogens last, machine-learned potential, ±0.004 eV)

**OB(O)c1cc(COc2cncnc2F)[nH]c1F**

conformer	shape	energy above the lowest (eV)
1	H19-O1-B2-O3 -180°; O1-B2-O3-H20 0°; O1-B2-C4-C5 -179°; C5-C6-C7-O8 134°; C6-C7-O8-C9 -70°	0.000
2	H19-O1-B2-O3 0°; O1-B2-O3-H20 -180°; O1-B2-C4-C5 1°; C5-C6-C7-O8 110°; C6-C7-O8-C9 -51°	0.012
3	H19-O1-B2-O3 -179°; O1-B2-O3-H20 180°; O1-B2-C4-C5 2°; C5-C6-C7-O8 -127°; C6-C7-O8-C9 180°	0.148
4	H19-O1-B2-O3 0°; O1-B2-O3-H20 -1°; O1-B2-C4-C5 178°; C5-C6-C7-O8 -134°; C6-C7-O8-C9 70°	0.165
5	H19-O1-B2-O3 0°; O1-B2-O3-H20 -1°; O1-B2-C4-C5 -1°; C5-C6-C7-O8 108°; C6-C7-O8-C9 -49°	0.174

**OB(O)c1cc(Cl)ccc1/N=N/c1ccccc1C(F)F**

conformer	shape	energy above the lowest (eV)
1	H22-O1-B2-O3 1°; O1-B2-O3-H23 -180°; O1-B2-C4-C5 3°; C9-C10-N11-N12 -2°; N11-N12-C13-C14 30°; hydrogen bond O3-H···N11 1.91 Å	0.000
2	H22-O1-B2-O3 176°; O1-B2-O3-H23 176°; O1-B2-C4-C5 93°; C9-C10-N11-N12 170°; N11-N12-C13-C14 -20°	0.096
3	H22-O1-B2-O3 -6°; O1-B2-O3-H23 17°; O1-B2-C4-C5 68°; C9-C10-N11-N12 -164°; N11-N12-C13-C14 11°	0.099

**OB(O)c1cc(Cl)ccc1/N=N\c1ccccc1C(F)F**

conformer	shape	energy above the lowest (eV)
1	H22-O1-B2-O3 178°; O1-B2-O3-H23 -1°; O1-B2-C4-C5 168°; C9-C10-N11-N12 51°; N11-N12-C13-C14 56°; hydrogen bond O1-H···N11 1.96 Å	0.000
2	H22-O1-B2-O3 178°; O1-B2-O3-H23 0°; O1-B2-C4-C5 171°; C9-C10-N11-N12 44°; N11-N12-C13-C14 -122°; hydrogen bond O1-H···N11 1.94 Å	0.113
3	H22-O1-B2-O3 -8°; O1-B2-O3-H23 2°; O1-B2-C4-C5 145°; C9-C10-N11-N12 127°; N11-N12-C13-C14 -52°	0.265

**OB(O)c1cc(/N=C\c2ccccc2)cc(CC2CCCCC2)n1**

conformer	shape	energy above the lowest (eV)
1	H25-O1-B2-O3 -180°; O1-B2-O3-H26 0°; O1-B2-C4-C5 -180°; C5-C6-N7-C8 79°; N7-C8-C9-C10 19°; C17 on C18 equatorial; hydrogen bond O1-H···N24 2.20 Å	0.000
2	H25-O1-B2-O3 0°; O1-B2-O3-H26 180°; O1-B2-C4-C5 1°; C5-C6-N7-C8 81°; N7-C8-C9-C10 20°; C17 on C18 equatorial; hydrogen bond O3-H···N24 2.20 Å	0.013
3	H25-O1-B2-O3 0°; O1-B2-O3-H26 180°; O1-B2-C4-C5 1°; C5-C6-N7-C8 70°; N7-C8-C9-C10 -157°; C17 on C18 equatorial; hydrogen bond O3-H···N24 2.19 Å	0.033
4	H25-O1-B2-O3 -179°; O1-B2-O3-H26 -180°; O1-B2-C4-C5 1°; C5-C6-N7-C8 115°; N7-C8-C9-C10 -26°; C17 on C18 equatorial; hydrogen bond O3-H···N24 2.16 Å	0.104
5	H25-O1-B2-O3 0°; O1-B2-O3-H26 -1°; O1-B2-C4-C5 -179°; C5-C6-N7-C8 114°; N7-C8-C9-C10 150°	0.625